**Calculated conformers (isolated molecules, atoms numbered as in the SMILES, hydrogens last, machine-learned potential, ±0.004 eV)**

FC[C@H]1CC[C@@H](Br)C1

conformer	shape	relative energy (eV)
1	F1-C2-C3-C4 176°	0.000
2	F1-C2-C3-C4 -61°	0.066

C1CC[C@H]2CCNC[C@@H]2CC1

conformer	shape	relative energy (eV)
1	C3 on C4 equatorial; C10 on C9 equatorial	0.000
2	C3 on C4 equatorial; C10 on C9 equatorial	0.044
3	differs in other angles	0.255
4	differs in other angles	0.299
5	differs in other angles	0.301

C#C/C=C/C=C/C=C/CF

conformer	shape	relative energy (eV)
1	C3-C4-C5-C6 -180°; C5-C6-C7-C8 180°; C7-C8-C9-F10 0°	0.000
2	C3-C4-C5-C6 180°; C5-C6-C7-C8 -29°; C7-C8-C9-F10 -1°	0.135
3	C3-C4-C5-C6 -30°; C5-C6-C7-C8 -31°; C7-C8-C9-F10 -120°	0.275

C#C/C=C/C=C/C=C\CF

conformer	shape	relative energy (eV)
1	C3-C4-C5-C6 -179°; C5-C6-C7-C8 -177°; C7-C8-C9-F10 -130°	0.000
2	C3-C4-C5-C6 180°; C5-C6-C7-C8 -180°; C7-C8-C9-F10 0°	0.031
3	C3-C4-C5-C6 -179°; C5-C6-C7-C8 37°; C7-C8-C9-F10 -90°	0.096
4	C3-C4-C5-C6 -179°; C5-C6-C7-C8 35°; C7-C8-C9-F10 144°	0.100
5	C3-C4-C5-C6 -25°; C5-C6-C7-C8 178°; C7-C8-C9-F10 129°	0.142

C#C/C=C/C=C\C=C/CF

conformer	shape	relative energy (eV)
1	C3-C4-C5-C6 -180°; C5-C6-C7-C8 -178°; C7-C8-C9-F10 -134°	0.000
2	C3-C4-C5-C6 175°; C5-C6-C7-C8 -51°; C7-C8-C9-F10 -134°	0.063
3	C3-C4-C5-C6 -178°; C5-C6-C7-C8 55°; C7-C8-C9-F10 -118°	0.099
4	C3-C4-C5-C6 -39°; C5-C6-C7-C8 172°; C7-C8-C9-F10 -132°	0.150
5	C3-C4-C5-C6 -174°; C5-C6-C7-C8 54°; C7-C8-C9-F10 25°	0.201

C#C/C=C/C=C\C=C\CF

conformer	shape	relative energy (eV)
1	C3-C4-C5-C6 180°; C5-C6-C7-C8 -179°; C7-C8-C9-F10 123°	0.000
2	C3-C4-C5-C6 174°; C5-C6-C7-C8 -42°; C7-C8-C9-F10 -2°	0.131
3	C3-C4-C5-C6 -40°; C5-C6-C7-C8 174°; C7-C8-C9-F10 121°	0.145
4	C3-C4-C5-C6 -42°; C5-C6-C7-C8 -46°; C7-C8-C9-F10 0°	0.345